Effects of one substituent (calculated, gas phase, 298.15 K, from a machine-learned potential, ±0.5 kcal/mol):

**Addition of methanol to the carbonyl group with CO**

substituent: molecule, product, reaction enthalpy (kcal/mol)
methoxycarbonyl: COC(=O)CC(=O)CCc1ccccc1, COC(=O)CC(O)(CCc1ccccc1)OC, -12.6
fluoro: O=C(CF)CCc1ccccc1, COC(O)(CF)CCc1ccccc1, -9.0
phenyl: O=C(CCc1ccccc1)Cc1ccccc1, COC(O)(CCc1ccccc1)Cc1ccccc1, -6.9
hydroxymethyl: O=C(CCO)CCc1ccccc1, COC(O)(CCO)CCc1ccccc1, -5.2
tert-butyl: CC(C)(C)CC(=O)CCc1ccccc1, COC(O)(CCc1ccccc1)CC(C)(C)C, -3.7

**Bond dissociation enthalpy**

substituent: molecule, product, bond dissociation enthalpy (kcal/mol)
acetyl: C=CC(CC(C)=O)(OC)OC, C=C[C](CC(C)=O)OC + C[O], 74.2
H: C=CC(C)(OC)OC, C=C[C](C)OC + C[O], 75.8
cyclopropyl: C=CC(CC1CC1)(OC)OC, C=C[C](CC1CC1)OC + C[O], 76.4
vinyl: C=CCC(C=C)(OC)OC, C=CC[C](C=C)OC + C[O], 76.5
ethynyl: C#CCC(C=C)(OC)OC, C#CC[C](C=C)OC + C[O], 77.6

acetyl: CC(=O)CC(=O)CC(C)C, [CH2]C(C)=O + CC(C)C[C]=O, 77.6
carboxy: CC(C)CC(=O)CC(=O)O, CC(C)C[C]=O + [CH2]C(=O)O, 78.5
nitro: CC(C)CC(=O)C[N+](=O)[O-], CC(C)C[C]=O + [CH2][N+](=O)[O-], 80.5
bromo: CC(C)CC(=O)CBr, CC(C)C[C]=O + [CH2]Br, 81.3
acetoxy: CC(=O)OCC(=O)CC(C)C, [CH2]OC(C)=O + CC(C)C[C]=O, 82.0